Enthalpies of homolysis, computed (gas phase, 298.15 K, machine-learned potential, ±0.5 kcal/mol):

C#CC(C)Cc1ccccc1:

bond	radicals formed	enthalpy of homolysis (kcal/mol)
C-C	[C]#C + C[CH]Cc1ccccc1	124.1
C-C	C#C[CH]Cc1ccccc1 + [CH3] (methyl radical)	78.9
C-C	C#C[CH]C + [CH2]c1ccccc1 (benzyl radical)	65.8
C-C	C#CC([CH2])C + [c]1ccccc1 (phenyl radical)	104.1
C-H	[C]#CC(C)Cc1ccccc1 + [H] (hydrogen atom)	133.1
C-H	C#C[C](C)Cc1ccccc1 + [H] (hydrogen atom)	86.9
C-H	C#CC([CH2])Cc1ccccc1 + [H] (hydrogen atom)	102.7
C-H	C#CC(C)[CH]c1ccccc1 + [H] (hydrogen atom)	90.1
C-H	C#CC(C)Cc1[c]cccc1 + [H] (hydrogen atom)	112.4
C-H	C#CC(C)Cc1c[c]ccc1 + [H] (hydrogen atom)	112.5
C-H	C#CC(C)Cc1cc[c]cc1 + [H] (hydrogen atom)	112.9

C#CCC(C)C#C:

bond	radicals formed	enthalpy of homolysis (kcal/mol)
C-C	[C]#C + C#CC([CH2])C	126.3
C-C	C#C[CH2] + C#C[CH]C	66.8
C-C	C#C[CH]CC#C + [CH3] (methyl radical)	79.8
C-C	C#CC[CH]C + [C]#C	124.2
C-H	[C]#CCC(C)C#C + [H] (hydrogen atom)	133.3
C-H	C#C[CH]C(C)C#C + [H] (hydrogen atom)	90.5
C-H	C#CC[C](C)C#C + [H] (hydrogen atom)	88.0
C-H	C#CCC([CH2])C#C + [H] (hydrogen atom)	102.8
C-H	[C]#CC(C)CC#C + [H] (hydrogen atom)	133.3

C#CCC(C)C(=O)N=[N+]=[N-]:

bond	radicals formed	enthalpy of homolysis (kcal/mol)
C-C	[C]#C + [CH2]C(C)C(=O)N=[N+]=[N-]	125.5
C-C	C#C[CH2] + C[CH]C(=O)N=[N+]=[N-]	69.9
C-C	C#CC[CH]C(=O)N=[N+]=[N-] + [CH3] (methyl radical)	83.5
C-C	C#CC[CH]C + [N-]=[N+]=N[C]=O	89.3
C-N	C#CCC(C)[C]=O + [N]=[N+]=[N-]	78.4
C-H	[C]#CCC(C)C(=O)N=[N+]=[N-] + [H] (hydrogen atom)	133.4
C-H	C#C[CH]C(C)C(=O)N=[N+]=[N-] + [H] (hydrogen atom)	90.0
C-H	C#CC[C](C)C(=O)N=[N+]=[N-] + [H] (hydrogen atom)	90.3
C-H	C#CCC([CH2])C(=O)N=[N+]=[N-] + [H] (hydrogen atom)	102.7

C#CCC(C)C(=O)OC:

bond	radicals formed	enthalpy of homolysis (kcal/mol)
C-C	[C]#C + [CH2]C(C)C(=O)OC	125.7
C-C	C#C[CH2] + C[CH]C(=O)OC	71.3
C-C	C#CC[CH]C(=O)OC + [CH3] (methyl radical)	84.5
C-C	C#CC[CH]C + CO[C]=O	92.8
C-O	C#CCC(C)[C]=O + C[O] (methoxy radical)	100.2
C-O	C#CCC(C)C([O])=O + [CH3] (methyl radical)	88.0
C-H	[C]#CCC(C)C(=O)OC + [H] (hydrogen atom)	133.3
C-H	C#C[CH]C(C)C(=O)OC + [H] (hydrogen atom)	89.9
C-H	C#CC[C](C)C(=O)OC + [H] (hydrogen atom)	91.8
C-H	C#CCC([CH2])C(=O)OC + [H] (hydrogen atom)	102.3
C-H	C#CCC(C)C(=O)O[CH2] + [H] (hydrogen atom)	99.4

C#CCC(C)C(C)(C)C:

bond	radicals formed	enthalpy of homolysis (kcal/mol)
C-C	[C]#C + [CH2]C(C)C(C)(C)C	124.8
C-C	C#C[CH2] + C[CH]C(C)(C)C	75.9
C-C	C#CC[CH]C(C)(C)C + [CH3] (methyl radical)	87.8
C-C	C#CC[CH]C + C[C](C)C (tert-butyl radical)	83.5
C-C	C#CCC(C)[C](C)C + [CH3] (methyl radical)	85.6
C-H	[C]#CCC(C)C(C)(C)C + [H] (hydrogen atom)	133.1
C-H	C#C[CH]C(C)C(C)(C)C + [H] (hydrogen atom)	88.1
C-H	C#CC[C](C)C(C)(C)C + [H] (hydrogen atom)	97.3
C-H	C#CCC([CH2])C(C)(C)C + [H] (hydrogen atom)	101.4
C-H	C#CCC(C)C([CH2])(C)C + [H] (hydrogen atom)	101.6

C#CCC(C)C(C)=O:

bond	radicals formed	enthalpy of homolysis (kcal/mol)
C-C	[C]#C + [CH2]C(C)C(C)=O	126.1
C-C	C#C[CH2] + C[CH]C(C)=O	69.1
C-C	C#CC[CH]C(C)=O + [CH3] (methyl radical)	82.0
C-C	C#CC[CH]C + C[C]=O (acetyl radical)	82.6
C-C	C#CCC(C)[C]=O + [CH3] (methyl radical)	84.3
C-H	[C]#CCC(C)C(C)=O + [H] (hydrogen atom)	133.1
C-H	C#C[CH]C(C)C(C)=O + [H] (hydrogen atom)	88.7
C-H	C#CC[C](C)C(C)=O + [H] (hydrogen atom)	89.6
C-H	C#CCC([CH2])C(C)=O + [H] (hydrogen atom)	101.7
C-H	C#CCC(C)C([CH2])=O + [H] (hydrogen atom)	96.2

C#CCC(C)C(N)=O:

bond	radicals formed	enthalpy of homolysis (kcal/mol)
C-C	[C]#C + [CH2]C(C)C(N)=O	126.1
C-C	C#C[CH2] + C[CH]C(N)=O	72.1
C-C	C#CC[CH]C(N)=O + [CH3] (methyl radical)	84.9
C-C	C#CC[CH]C + N[C]=O	86.7
C-N	C#CCC(C)[C]=O + [NH2] (amino radical)	98.8
C-H	[C]#CCC(C)C(N)=O + [H] (hydrogen atom)	133.1
C-H	C#C[CH]C(C)C(N)=O + [H] (hydrogen atom)	88.9
C-H	C#CC[C](C)C(N)=O + [H] (hydrogen atom)	92.8
C-H	C#CCC([CH2])C(N)=O + [H] (hydrogen atom)	102.6
N-H	C#CCC(C)C([NH])=O + [H] (hydrogen atom)	112.3

C#CCC(C)C1CC1:

bond	radicals formed	enthalpy of homolysis (kcal/mol)
C-C	[C]#C + [CH2]C(C)C1CC1	125.9
C-C	C#C[CH2] + C[CH]C1CC1	76.4
C-C	C#CC[CH]C1CC1 + [CH3] (methyl radical)	88.8
C-C	C#CC[CH]C + [CH]1CC1	98.7
C-H	[C]#CCC(C)C1CC1 + [H] (hydrogen atom)	133.1
C-H	C#C[CH]C(C)C1CC1 + [H] (hydrogen atom)	90.0
C-H	C#CC[C](C)C1CC1 + [H] (hydrogen atom)	97.1
C-H	C#CCC([CH2])C1CC1 + [H] (hydrogen atom)	101.9
C-H	C#CCC(C)[C]1CC1 + [H] (hydrogen atom)	106.5
C-H	C#CCC(C)C1[CH]C1 + [H] (hydrogen atom)	108.8